**Computed reaction energies (isolated molecules, 298.15 K, ±0.04 eV)**

| reaction | reaction enthalpy (eV) | ΔG (eV) |
| --- | --- | --- |
| CC(=O)CNS(=O)(=O)Cc1ccccc1 + ClCl ⇌ O=C(CCl)CNS(=O)(=O)Cc1ccccc1 + Cl | -1.036 | -0.982 |
| CC(=O)CNS(=O)(=O)Cc1ccccc1 + ClCl ⇌ CC(=O)CNS(=O)(=O)C(Cl)c1ccccc1 + Cl | -0.993 | -0.983 |
| CC(=O)CNS(=O)(=O)Cc1ccccc1 + O[N+](=O)[O-] ⇌ CC(=O)CNS(=O)(=O)Cc1cccc([N+](=O)[O-])c1 + O | -1.273 | -1.201 |
| CC(=O)CNS(=O)(=O)Cc1ccccc1 + ClCl ⇌ CC(=O)CNS(=O)(=O)Cc1cccc(Cl)c1 + Cl | -1.273 | -1.240 |
| CC(=O)CNS(=O)(=O)Cc1ccccc1 + O[N+](=O)[O-] ⇌ CC(=O)CNS(=O)(=O)Cc1ccccc1[N+](=O)[O-] + O | -1.166 | -1.073 |
| CC(=O)CNS(=O)(=O)Cc1ccccc1 + C ⇌ CC(=O)CNS(C)(=O)=O + Cc1ccccc1 | 0.243 | 0.065 |
| CC(=O)CNS(=O)(=O)Cc1ccccc1 + CO ⇌ COC(C)(O)CNS(=O)(=O)Cc1ccccc1 | -0.360 | 0.258 |
| CC(=O)CNS(=O)(=O)Cc1ccccc1 + C#N ⇌ CC(O)(C#N)CNS(=O)(=O)Cc1ccccc1 | -0.430 | 0.084 |